# Geometry of CC(=O)[C@H]1[C@@H](C(C)(C)C)CCO[C@H]1NCC1COC1, C15H27NO3, calculated (gas phase, Å, at the energy minimum)

46
CC(=O)[C@H]1[C@@H](C(C)(C)C)CCO[C@H]1NCC1COC1 C15H27NO3
H -3.132 -0.023 1.738
H -0.082 -2.266 -2.199
H -3.994 -0.725 5.170
C -2.222 0.085 2.339
H -2.093 1.152 2.542
H -1.103 -1.368 1.440
H -1.460 2.197 -1.215
H 3.305 -0.381 -0.400
H -4.040 0.756 4.176
H 3.365 1.387 -0.443
C -2.371 -0.648 3.651
C 2.318 -0.786 -2.912
O -1.781 0.302 -0.472
H 2.498 2.634 -2.532
O -2.343 0.553 5.412
C 0.622 -0.105 -0.150
H -2.443 1.099 -2.199
H 1.832 1.707 -3.883
H -0.333 -3.402 -0.870
C -3.394 -0.013 4.602
C 2.543 1.677 -3.057
H -2.479 -1.720 3.489
H 4.354 0.440 -1.554
C 0.681 -1.619 -0.319
C -0.350 -2.351 -1.145
C -1.349 -0.235 4.715
C -1.555 1.163 -1.575
H 0.980 1.777 -1.001
C 0.905 0.757 -1.406
C -0.304 0.771 -2.342
O 1.560 -2.242 0.241
H -0.151 1.491 -3.147
H 1.536 -0.821 -3.671
C 3.384 0.484 -1.057
H -0.461 -0.203 -2.805
H 3.539 1.576 -3.487
H 2.239 -1.670 -2.282
C 2.268 0.511 -2.102
H -0.581 1.412 0.758
C -0.706 0.360 0.467
H 1.387 0.110 0.595
N -1.029 -0.378 1.642
H -0.514 0.370 4.363
H -1.342 -1.921 -1.027
H -0.982 -1.049 5.341
H 3.276 -0.847 -3.430

Rotational constants (GHz): 0.728, 0.180, 0.173